# Vibrations (computed, isolated molecules, harmonic)

## CCOc1ccccc1CN[C@@H]1c2cnnnc2[C@H]1SC, C15H18N4OS

Frequencies (harmonic, cm-1): 18, 27, 50, 68, 75, 91, 100, 112, 119, 139, 148, 171, 184, 228, 250, 263, 288, 295, 308, 323, 350, 395, 407, 473, 479, 500, 544, 574, 605, 629, 648, 659, 734, 744, 763, 769, 779, 796, 835, 837, 851, 867, 879, 891, 917, 946, 951, 957, 973, 983, 989, 993, 1017, 1057, 1064, 1084, 1093, 1136, 1149, 1152, 1158, 1180, 1188, 1189, 1208, 1221, 1225, 1249, 1275, 1278, 1292, 1312, 1321, 1343, 1362, 1364, 1380, 1404, 1425, 1434, 1476, 1478, 1490, 1495, 1495, 1508, 1516, 1525, 1539, 1605, 1607, 1636, 1649, 3021, 3046, 3047, 3052, 3067, 3068, 3072, 3099, 3133, 3138, 3138, 3152, 3170, 3192, 3202, 3209, 3224, 3524
Zero-point energy: 826.1 kJ/mol
Entropy at 298.15 K (vibrations below 60 cm^-1 counted as 60): 610.1 J/(mol K)
Rotational constants (GHz): 0.427, 0.193, 0.190

## C/N=C(/CCC(=O)O)CC(C)=O, C8H13NO3

Frequencies (harmonic, cm-1): 22, 34, 45, 72, 96, 106, 126, 158, 198, 236, 275, 312, 343, 410, 458, 480, 509, 580, 595, 636, 737, 784, 825, 857, 866, 911, 936, 967, 1014, 1021, 1068, 1092, 1108, 1145, 1177, 1189, 1196, 1245, 1273, 1317, 1341, 1374, 1400, 1409, 1435, 1461, 1464, 1474, 1480, 1486, 1496, 1500, 1524, 1730, 1779, 1827, 3023, 3025, 3043, 3048, 3059, 3071, 3093, 3097, 3116, 3139, 3144, 3168, 3313
Zero-point energy: 544.0 kJ/mol
Entropy at 298.15 K (vibrations below 60 cm^-1 counted as 60): 489.9 J/(mol K)
Rotational constants (GHz): 1.941, 0.461, 0.409

## Nc1cnccc1Cc1ccccc1, C12H12N2

Frequencies (harmonic, cm-1): 30, 52, 63, 166, 207, 255, 292, 304, 340, 411, 416, 448, 473, 537, 550, 610, 628, 638, 689, 711, 745, 753, 803, 822, 847, 864, 884, 916, 923, 955, 971, 991, 1008, 1018, 1050, 1081, 1101, 1102, 1173, 1187, 1201, 1220, 1222, 1236, 1284, 1302, 1321, 1342, 1360, 1371, 1458, 1478, 1489, 1532, 1535, 1617, 1632, 1642, 1653, 1672, 3034, 3081, 3143, 3169, 3173, 3176, 3188, 3191, 3197, 3209, 3538, 3642
Zero-point energy: 564.2 kJ/mol
Entropy at 298.15 K (vibrations below 60 cm^-1 counted as 60): 442.8 J/(mol K)
Rotational constants (GHz): 1.607, 0.416, 0.396

## O=CCC(=O)C(=O)C[N+](=O)[O-], C5H5NO5

Frequencies (harmonic, cm-1): 28, 43, 56, 78, 114, 143, 151, 219, 301, 354, 463, 521, 523, 581, 628, 701, 734, 808, 878, 905, 952, 989, 1006, 1068, 1196, 1202, 1275, 1322, 1374, 1409, 1412, 1438, 1445, 1626, 1764, 1784, 1792, 2981, 3062, 3104, 3123, 3176
Zero-point energy: 279.5 kJ/mol
Entropy at 298.15 K (vibrations below 60 cm^-1 counted as 60): 445.2 J/(mol K)
Rotational constants (GHz): 2.147, 0.671, 0.603

## C[S@@](=O)CSC(=O)Cc1ccccc1, C10H12O2S2

Frequencies (harmonic, cm-1): 11, 21, 28, 52, 60, 104, 177, 202, 204, 238, 290, 304, 322, 358, 397, 409, 468, 500, 510, 619, 629, 671, 686, 713, 735, 770, 772, 815, 835, 859, 931, 943, 949, 977, 989, 1008, 1018, 1050, 1058, 1106, 1111, 1138, 1174, 1201, 1211, 1219, 1226, 1301, 1328, 1336, 1366, 1411, 1458, 1473, 1478, 1490, 1533, 1635, 1652, 1760, 3042, 3063, 3070, 3124, 3150, 3151, 3160, 3174, 3180, 3190, 3200, 3210
Zero-point energy: 526.4 kJ/mol
Entropy at 298.15 K (vibrations below 60 cm^-1 counted as 60): 513.1 J/(mol K)
Rotational constants (GHz): 0.862, 0.322, 0.290

## CC(C)(C)[C@@H]1[C@@H]2C[C@@H]21, C8H14

Frequencies (harmonic, cm-1): 74, 212, 217, 233, 252, 300, 317, 365, 372, 389, 494, 551, 688, 743, 780, 865, 913, 916, 938, 950, 952, 960, 1023, 1030, 1058, 1066, 1121, 1144, 1184, 1210, 1223, 1253, 1264, 1300, 1345, 1398, 1403, 1420, 1455, 1486, 1489, 1490, 1502, 1511, 1520, 1535, 3022, 3030, 3034, 3096, 3098, 3102, 3102, 3107, 3107, 3121, 3125, 3185, 3241, 3252
Zero-point energy: 523.5 kJ/mol
Entropy at 298.15 K (vibrations below 60 cm^-1 counted as 60): 373.9 J/(mol K)
Rotational constants (GHz): 3.435, 1.543, 1.536